# Computed bond strengths of CC(=O)C1CCC(=O)C(C(=O)O)C1 (gas phase, 298.15 K, from a machine-learned potential, ±0.6 kcal/mol)

bond  radicals formed                                       bond dissociation enthalpy (kcal/mol)
O-H   CC(=O)C1CCC(=O)C(C([O])=O)C1 + hydrogen atom ([H])    111.2
C-O   CC(=O)C1CCC(=O)C([C]=O)C1 + hydroxyl radical ([OH])   110.5
C-H   CC(=O)C1[CH]CC(=O)C(C(=O)O)C1 + hydrogen atom ([H])   98.6
C-H   CC(=O)C1[CH]C(C(=O)O)C(=O)CC1 + hydrogen atom ([H])   98.3
C-H   [CH2]C(=O)C1CCC(=O)C(C(=O)O)C1 + hydrogen atom ([H])  96.4
C-H   CC(=O)[C]1CCC(=O)C(C(=O)O)C1 + hydrogen atom ([H])    90.4
C-H   CC(=O)C1C[CH]C(=O)C(C(=O)O)C1 + hydrogen atom ([H])   89.0
C-H   CC(=O)C1CCC(=O)[C](C(=O)O)C1 + hydrogen atom ([H])    86.0
C-C   methyl radical ([CH3]) + O=[C]C1CCC(=O)C(C(=O)O)C1    85.1
C-C   CC(=O)C1C[CH]C(=O)CC1 + O=[C]O                        83.9
C-C   acetyl radical (C[C]=O) + O=C(O)C1C[CH]CCC1=O         82.2